Conformers (calculated, gas phase, atoms numbered as in the SMILES, hydrogens last, machine-learned potential, ±0.1 kcal/mol)

CN(c1nscc1S)[C@@H]1CN[C@@H](OC#Cc2cccnc2)NC1

conformer: shape | ΔE (kcal/mol)
1: C1-N2-C3-N4 107°; C6-C7-S8-H28 155°; C1-N2-C9-C10 163°; N11-C12-O13-C14 -53°; N2 on C9 axial; O13 on C12 axial | 0.00
2: C1-N2-C3-N4 114°; C6-C7-S8-H28 151°; C1-N2-C9-C10 75°; N11-C12-O13-C14 -53°; N2 on C9 axial; O13 on C12 axial | 1.17
3: C1-N2-C3-N4 -71°; C6-C7-S8-H28 -168°; C1-N2-C9-C10 -81°; N11-C12-O13-C14 -56°; N2 on C9 axial; O13 on C12 axial | 1.30
4: C1-N2-C3-N4 -107°; C6-C7-S8-H28 -162°; C1-N2-C9-C10 -44°; N11-C12-O13-C14 -50°; N2 on C9 axial; O13 on C12 axial | 1.45
5: C1-N2-C3-N4 20°; C6-C7-S8-H28 5°; C1-N2-C9-C10 74°; N11-C12-O13-C14 -53°; N2 on C9 axial; O13 on C12 axial | 2.19

C=CO[C@H](/C=C/c1ccc(F)cc1)N(C)C

1: C1-C2-O3-C4 169°; C2-O3-C4-C5 -84°; O3-C4-C5-C6 0°; C5-C6-C7-C8 -177°; O3-C4-N14-C15 -65° | 0.00
2: C1-C2-O3-C4 171°; C2-O3-C4-C5 -87°; O3-C4-C5-C6 3°; C5-C6-C7-C8 -164°; O3-C4-N14-C15 -66° | 0.05
3: C1-C2-O3-C4 5°; C2-O3-C4-C5 -79°; O3-C4-C5-C6 -158°; C5-C6-C7-C8 -15°; O3-C4-N14-C15 -70° | 0.09
4: C1-C2-O3-C4 0°; C2-O3-C4-C5 -129°; O3-C4-C5-C6 12°; C5-C6-C7-C8 18°; O3-C4-N14-C15 -67° | 1.38

C=CO[C@H](/C=C\c1ccc(F)cc1)N(C)C

1: C1-C2-O3-C4 5°; C2-O3-C4-C5 -79°; O3-C4-C5-C6 143°; C5-C6-C7-C8 35°; O3-C4-N14-C15 -63° | 0.00
2: C1-C2-O3-C4 171°; C2-O3-C4-C5 -75°; O3-C4-C5-C6 142°; C5-C6-C7-C8 -147°; O3-C4-N14-C15 -62° | 1.36
3: C1-C2-O3-C4 -175°; C2-O3-C4-C5 -131°; O3-C4-C5-C6 143°; C5-C6-C7-C8 -147°; O3-C4-N14-C15 64° | 1.83
4: C1-C2-O3-C4 9°; C2-O3-C4-C5 -80°; O3-C4-C5-C6 -4°; C5-C6-C7-C8 -47°; O3-C4-N14-C15 -64° | 3.42